## Bond dissociation enthalpies of CCC(Cl)S(C)=O (calculated, isolated molecules, 298.15 K, from a machine-learned potential, ±1.8 kJ/mol)

bond: radicals formed | bond dissociation enthalpy (kJ/mol)
- C-H: [CH2]CC(Cl)S(C)=O + hydrogen atom, [H] | 428
- C-H: [CH2]S(=O)C(Cl)CC + hydrogen atom, [H] | 426
- C-H: C[CH]C(Cl)S(C)=O + hydrogen atom, [H] | 410
- C-H: CC[C](Cl)S(C)=O + hydrogen atom, [H] | 399
- C-C: methyl radical, [CH3] + [CH2]C(Cl)S(C)=O | 376
- C-C: ethyl radical, [CH2]C + CS(=O)[CH]Cl | 373
- C-Cl: CC[CH]S(C)=O + chlorine atom, [Cl] | 345
- C-S: CCC(Cl)[S]=O + methyl radical, [CH3] | 231
- C-S: CC[CH]Cl + C[S]=O | 213